# Bond dissociation enthalpy by substituent, computed (isolated molecules, 298.15 K, ±0.5 kcal/mol)

substituent         molecule               product                         bond dissociation enthalpy (kcal/mol)
phosphono           O=P(O)(O)CCCCC1CC1     O=P(O)(O)CCC[CH]C1CC1 + [H]     95.9
nitro               O=[N+]([O-])CCCCC1CC1  O=[N+]([O-])CCC[CH]C1CC1 + [H]  96.2
acetyl              CC(=O)CCCCC1CC1        CC(=O)CCC[CH]C1CC1 + [H]        96.2
methylsulfonyl      CS(=O)(=O)CCCCC1CC1    CS(=O)(=O)CCC[CH]C1CC1 + [H]    96.3
ethyl               CCCCCCC1CC1            CCCCC[CH]C1CC1 + [H]            96.5
benzyl              c1ccc(CCCCCC2CC2)cc1   [CH](CCCCc1ccccc1)C1CC1 + [H]   96.5
fluoro              FCCCCC1CC1             FCCC[CH]C1CC1 + [H]             96.7
methylthio          CSCCCCC1CC1            CSCCC[CH]C1CC1 + [H]            96.7
mercapto            SCCCCC1CC1             SCCC[CH]C1CC1 + [H]             96.8
ethynyl             C#CCCCCC1CC1           C#CCCC[CH]C1CC1 + [H]           96.8
phenyl              c1ccc(CCCCC2CC2)cc1    [CH](CCCc1ccccc1)C1CC1 + [H]    96.8
cyclopropyl         C(CCC1CC1)CC1CC1       [CH](CCCC1CC1)C1CC1 + [H]       96.8
formyl              O=CCCCCC1CC1           O=CCCC[CH]C1CC1 + [H]           96.9
cyano               N#CCCCCC1CC1           N#CCCC[CH]C1CC1 + [H]           96.9
amino               NCCCCC1CC1             NCCC[CH]C1CC1 + [H]             96.9
methoxy             COCCCCC1CC1            COCCC[CH]C1CC1 + [H]            97.0
methoxycarbonyl     COC(=O)CCCCC1CC1       COC(=O)CCC[CH]C1CC1 + [H]       97.0
carbamoyl           NC(=O)CCCCC1CC1        NC(=O)CCC[CH]C1CC1 + [H]        97.0
trifluoromethyl     FC(F)(F)CCCCC1CC1      FC(F)(F)CCC[CH]C1CC1 + [H]      97.0
hydroxymethyl       OCCCCCC1CC1            OCCCC[CH]C1CC1 + [H]            97.0
aminomethyl         NCCCCCC1CC1            NCCCC[CH]C1CC1 + [H]            97.0
acetoxy             CC(=O)OCCCCC1CC1       CC(=O)OCCC[CH]C1CC1 + [H]       97.0
bromo               BrCCCCC1CC1            BrCCC[CH]C1CC1 + [H]            97.1
hydroxy             OCCCCC1CC1             OCCC[CH]C1CC1 + [H]             97.1
tert-butyl          CC(C)(C)CCCCC1CC1      CC(C)(C)CCC[CH]C1CC1 + [H]      97.1
dimethylamino       CN(C)CCCCC1CC1         CN(C)CCC[CH]C1CC1 + [H]         97.1
H                   CCCCC1CC1              CCC[CH]C1CC1 + [H]              97.1
isopropyl           CC(C)CCCCC1CC1         CC(C)CCC[CH]C1CC1 + [H]         97.2
methyl              CCCCCC1CC1             CCCC[CH]C1CC1 + [H]             97.2
vinyl               C=CCCCCC1CC1           C=CCCC[CH]C1CC1 + [H]           97.2
azido               [N-]=[N+]=NCCCCC1CC1   [N-]=[N+]=NCCC[CH]C1CC1 + [H]   97.2
chloro              ClCCCCC1CC1            ClCCC[CH]C1CC1 + [H]            97.2
carboxy             O=C(O)CCCCC1CC1        O=C(O)CCC[CH]C1CC1 + [H]        97.2
dimethylphosphoryl  CP(C)(=O)CCCCC1CC1     CP(C)(=O)CCC[CH]C1CC1 + [H]     97.3
acetamido           CC(=O)NCCCCC1CC1       CC(=O)NCCC[CH]C1CC1 + [H]       97.4

substituent      molecule                          product                                bond dissociation enthalpy (kcal/mol)
dimethylamino    C=CC(NC(=O)c1ccccc1)N(C)C         C=CC(N[C]=O)N(C)C + [c]1ccccc1         100.8
methoxy          C=CC(NC(=O)c1ccccc1)OC            C=CC(N[C]=O)OC + [c]1ccccc1            100.9
ethyl            C=CC(CC)NC(=O)c1ccccc1            C=CC(CC)N[C]=O + [c]1ccccc1            100.9
cyclopropyl      C=CC(NC(=O)c1ccccc1)C1CC1         C=CC(N[C]=O)C1CC1 + [c]1ccccc1         101.0
methyl           C=CC(C)NC(=O)c1ccccc1             C=CC(C)N[C]=O + [c]1ccccc1             101.0
vinyl            C=CC(C=C)NC(=O)c1ccccc1           C=CC(C=C)N[C]=O + [c]1ccccc1           101.0
H                C=CCNC(=O)c1ccccc1                C=CCN[C]=O + [c]1ccccc1                101.0
aminomethyl      C=CC(CN)NC(=O)c1ccccc1            C=CC(CN)N[C]=O + [c]1ccccc1            101.0
isopropyl        C=CC(NC(=O)c1ccccc1)C(C)C         C=CC(N[C]=O)C(C)C + [c]1ccccc1         101.1
phenyl           C=CC(NC(=O)c1ccccc1)c1ccccc1      C=CC(N[C]=O)c1ccccc1 + [c]1ccccc1      101.2
amino            C=CC(N)NC(=O)c1ccccc1             C=CC(N)N[C]=O + [c]1ccccc1             101.2
tert-butyl       C=CC(NC(=O)c1ccccc1)C(C)(C)C      C=CC(N[C]=O)C(C)(C)C + [c]1ccccc1      101.2
hydroxymethyl    C=CC(CO)NC(=O)c1ccccc1            C=CC(CO)N[C]=O + [c]1ccccc1            101.4
carbamoyl        C=CC(NC(=O)c1ccccc1)C(N)=O        C=CC(N[C]=O)C(N)=O + [c]1ccccc1        101.5
methylthio       C=CC(NC(=O)c1ccccc1)SC            C=CC(N[C]=O)SC + [c]1ccccc1            101.5
ethynyl          C#CC(C=C)NC(=O)c1ccccc1           C#CC(C=C)N[C]=O + [c]1ccccc1           101.6
acetyl           C=CC(NC(=O)c1ccccc1)C(C)=O        C=CC(N[C]=O)C(C)=O + [c]1ccccc1        101.6
fluoro           C=CC(F)NC(=O)c1ccccc1             C=CC(F)N[C]=O + [c]1ccccc1             101.7
methoxycarbonyl  C=CC(NC(=O)c1ccccc1)C(=O)OC       C=CC(N[C]=O)C(=O)OC + [c]1ccccc1       101.8
carboxy          C=CC(NC(=O)c1ccccc1)C(=O)O        C=CC(N[C]=O)C(=O)O + [c]1ccccc1        101.9
acetoxy          C=CC(NC(=O)c1ccccc1)OC(C)=O       C=CC(N[C]=O)OC(C)=O + [c]1ccccc1       102.1
acetamido        C=CC(NC(C)=O)NC(=O)c1ccccc1       C=CC(N[C]=O)NC(C)=O + [c]1ccccc1       102.2
chloro           C=CC(Cl)NC(=O)c1ccccc1            C=CC(Cl)N[C]=O + [c]1ccccc1            102.3
formyl           C=CC(C=O)NC(=O)c1ccccc1           C=CC(C=O)N[C]=O + [c]1ccccc1           102.3
cyano            C=CC(C#N)NC(=O)c1ccccc1           C=CC(C#N)N[C]=O + [c]1ccccc1           102.4
trifluoromethyl  C=CC(NC(=O)c1ccccc1)C(F)(F)F      C=CC(N[C]=O)C(F)(F)F + [c]1ccccc1      102.4
mercapto         C=CC(S)NC(=O)c1ccccc1             C=CC(S)N[C]=O + [c]1ccccc1             102.6
hydroxy          C=CC(O)NC(=O)c1ccccc1             C=CC(O)N[C]=O + [c]1ccccc1             102.8
bromo            C=CC(Br)NC(=O)c1ccccc1            C=CC(Br)N[C]=O + [c]1ccccc1            102.8
methylsulfonyl   C=CC(NC(=O)c1ccccc1)S(C)(=O)=O    C=CC(N[C]=O)S(C)(=O)=O + [c]1ccccc1    103.3
nitro            C=CC(NC(=O)c1ccccc1)[N+](=O)[O-]  C=CC(N[C]=O)[N+](=O)[O-] + [c]1ccccc1  103.8

substituent       molecule                       product                           bond dissociation enthalpy (kcal/mol)
4-chlorophenyl    O=Cc1ncccc1-c1ccc(Cl)cc1       O=Cc1n[c]ccc1-c1ccc(Cl)cc1 + [H]  108.0
methyl            Cc1cccnc1C=O                   Cc1cc[c]nc1C=O + [H]              108.0
cyclopropyl       O=Cc1ncccc1C1CC1               O=Cc1n[c]ccc1C1CC1 + [H]          108.1
H                 2-formylpyridine, O=Cc1ccccn1  O=Cc1ccc[c]n1 + [H]               108.1
aminomethyl       NCc1cccnc1C=O                  NCc1cc[c]nc1C=O + [H]             108.1
carbamoyl         NC(=O)c1cccnc1C=O              NC(=O)c1cc[c]nc1C=O + [H]         108.1
formyl            O=Cc1cccnc1C=O                 O=Cc1cc[c]nc1C=O + [H]            108.2
hydroxymethyl     O=Cc1ncccc1CO                  O=Cc1n[c]ccc1CO + [H]             108.3
propargyl         C#CCc1cccnc1C=O                C#CCc1cc[c]nc1C=O + [H]           108.3
mercapto          O=Cc1ncccc1S                   O=Cc1n[c]ccc1S + [H]              108.3
bromo             O=Cc1ncccc1Br                  O=Cc1n[c]ccc1Br + [H]             108.4
amino             Nc1cccnc1C=O                   Nc1cc[c]nc1C=O + [H]              108.5
chloro            O=Cc1ncccc1Cl                  O=Cc1n[c]ccc1Cl + [H]             108.5
acetoxy           CC(=O)Oc1cccnc1C=O             CC(=O)Oc1cc[c]nc1C=O + [H]        108.7
trifluoromethoxy  O=Cc1ncccc1OC(F)(F)F           O=Cc1n[c]ccc1OC(F)(F)F + [H]      108.8
hydroxy           O=Cc1ncccc1O                   O=Cc1n[c]ccc1O + [H]              108.8
fluoro            O=Cc1ncccc1F                   O=Cc1n[c]ccc1F + [H]              108.9